**Computed vibrations of c1cc2c(cn1)SCSC2, C7H7NS2 (gas phase, harmonic)**

Frequencies (harmonic, cm-1): 80, 112, 171, 271, 320, 327, 357, 441, 464, 533, 596, 674, 713, 736, 759, 782, 835, 856, 864, 910, 950, 994, 1055, 1123, 1140, 1164, 1196, 1227, 1245, 1265, 1276, 1330, 1431, 1460, 1466, 1508, 1595, 1627, 3064, 3072, 3130, 3137, 3176, 3177, 3195
Zero-point energy: 333.8 kJ/mol
Entropy at 298.15 K (vibrations below 60 cm^-1 counted as 60): 383.3 J/(mol K)
Rotational constants (GHz): 1.846, 0.862, 0.644